Calculated positions (pm) and forces (nN, ±0.014), distorted molecules. Atoms in the order of the SMILES, hydrogens last

N#CC(=O)/C=C/[C@@H](O)c1ccc(N)cc1:

Energy above the relaxed shape: 102 zJ

25
positions, forces
N 160.5 447.2 95.5 3.449 0.646 1.301
C 55.6 430.1 54.9 -4.584 -1.282 -1.765
C -87.7 404.5 3.3 4.269 -3.654 3.787
O -144.1 494.2 -45.0 -3.093 3.963 -2.761
C -140.6 269.9 30.0 2.023 -0.618 0.738
C -67.9 173.6 94.0 -2.254 2.058 -2.557
C -119.5 35.6 109.4 3.890 -0.632 2.858
O -248.8 31.1 68.2 -3.297 -3.426 -1.365
C -26.0 -65.7 43.1 -4.090 5.585 -5.991
C 41.7 -154.7 110.0 4.055 -5.720 2.538
C 123.7 -250.2 44.8 0.107 -0.044 0.380
C 135.1 -248.4 -92.9 0.087 -1.304 0.721
N 218.2 -335.0 -161.4 0.799 -1.850 -0.371
C 59.8 -157.4 -164.1 -0.587 2.622 -1.985
C -16.5 -61.9 -101.7 -0.764 -0.113 2.339
H -239.0 253.8 -7.5 -0.843 -0.396 -0.134
H 31.2 196.5 124.4 1.101 -0.052 0.624
H -109.4 12.2 217.6 -0.377 0.168 -0.233
H -272.5 -65.6 61.1 0.320 2.756 0.122
H 36.8 -165.0 216.8 -0.301 0.406 0.632
H 177.0 -327.6 100.5 -0.276 0.629 -0.006
H 241.0 -421.8 -112.2 -0.218 1.059 -0.507
H 195.4 -353.4 -259.0 0.007 0.367 0.953
H 70.6 -150.5 -272.2 -0.078 -0.406 0.204
H -74.4 13.2 -157.7 0.652 -0.761 0.476

CN(C)COCOCc1ccccc1:

Energy above the relaxed shape: 79 zJ

31
positions, forces
C 50.5 8.9 -346.2 1.815 -3.040 -0.982
N -27.0 -37.0 -234.9 -2.261 1.091 1.869
C -103.6 77.4 -173.9 3.303 -2.001 0.473
C 44.9 -112.7 -135.8 0.184 -0.825 -3.693
O 152.4 -37.8 -82.5 -0.386 0.693 -0.357
C 235.5 -114.3 -5.3 0.232 3.089 3.528
O 173.8 -154.3 115.7 0.040 -0.903 0.334
C 145.7 -50.9 212.1 0.404 -0.621 -2.082
C 7.5 4.5 196.4 1.990 2.009 0.557
C -11.7 142.4 182.0 1.519 0.823 -0.217
C -138.2 195.4 171.6 -1.533 -0.695 0.493
C -250.1 108.9 177.2 1.636 1.639 -0.692
C -228.0 -26.2 186.2 -3.128 -1.321 1.330
C -100.7 -76.4 204.0 -1.499 -1.158 -1.093
H -9.7 49.5 -424.2 -1.142 0.861 -0.427
H 126.2 78.8 -316.7 0.925 0.958 0.059
H 101.0 -79.0 -396.5 -0.523 1.245 1.142
H -170.2 118.0 -243.6 -1.504 0.752 -1.750
H -36.8 155.0 -137.4 0.410 0.427 -0.224
H -155.9 44.2 -87.3 -0.912 -0.800 0.836
H 90.6 -201.1 -190.9 -0.893 1.050 1.199
H -26.2 -145.3 -60.9 0.185 -0.044 0.498
H 320.1 -48.3 21.7 -0.198 -0.521 -0.537
H 268.6 -202.1 -53.6 0.377 -1.866 -0.872
H 160.0 -96.8 308.1 -0.076 -0.390 0.719
H 219.2 27.6 200.6 0.406 0.604 0.033
H 75.1 211.1 178.0 -0.873 -0.976 0.024
H -152.1 301.8 164.1 -0.060 0.238 -0.128
H -349.0 149.4 170.0 -0.560 0.122 -0.034
H -317.8 -92.9 194.6 1.750 0.865 -0.394
H -88.9 -181.6 210.2 0.376 -1.305 0.390

CN(/C=C\F)CP(C)C:

Energy above the relaxed shape: 115 zJ

22
positions, forces
C -169.4 111.9 83.6 0.128 -0.129 -0.101
N -88.4 -6.6 59.8 0.238 0.555 0.067
C -144.2 -130.0 89.5 0.575 -1.393 -0.571
C -250.0 -162.8 164.1 8.770 -9.587 -6.740
F -320.8 -84.4 218.6 -10.066 11.039 7.733
C -15.0 -1.2 -66.0 -0.094 0.020 0.068
P 130.4 113.2 -54.6 -0.039 -0.038 -0.006
C 241.2 4.0 42.5 0.015 -0.030 -0.032
C 196.6 83.3 -223.3 0.008 -0.001 -0.008
H -109.1 199.6 61.4 -0.046 0.007 0.028
H -200.5 116.0 187.4 0.012 0.051 0.039
H -258.7 113.1 20.0 -0.065 0.040 -0.051
H -90.3 -214.8 49.4 0.058 0.077 -0.014
H -277.7 -265.1 183.2 0.524 -0.689 -0.417
H -79.6 31.2 -148.9 -0.001 0.001 -0.047
H 21.4 -101.3 -90.1 -0.017 0.025 0.010
H 254.4 -93.3 -5.4 -0.008 0.032 0.012
H 197.9 -10.6 141.3 -0.009 0.002 0.014
H 338.6 51.3 54.5 0.005 0.002 0.004
H 132.7 131.2 -297.4 0.004 -0.009 0.016
H 204.1 -23.3 -246.1 -0.011 0.008 0.005
H 295.8 127.6 -231.3 0.015 0.016 -0.008

CO/C=C/[C@@H]1C[C@@H]1COC:

Energy above the relaxed shape: 44 zJ

24
positions, forces
C -18.4 124.4 -313.7 -1.321 -1.618 3.651
O 17.0 221.5 -215.3 -0.227 -0.481 0.219
C -22.1 193.9 -86.7 0.217 -0.489 -1.218
C -88.0 86.2 -42.5 -0.374 0.319 -0.658
C -126.5 70.4 99.2 -1.655 -0.645 0.301
C -40.0 121.4 208.0 -0.244 0.140 1.657
C -49.9 -29.8 186.4 -3.359 2.921 1.145
C 63.5 -98.7 131.7 2.294 -2.612 -0.768
O 17.7 -212.3 56.4 -2.301 2.422 0.972
C 119.7 -282.8 2.9 2.993 -2.401 -0.449
H 19.0 155.8 -404.9 1.132 1.260 -2.630
H -127.6 113.0 -317.9 0.362 0.091 -0.109
H 25.0 26.0 -288.2 -0.214 0.593 -0.100
H 11.4 271.6 -21.0 0.065 0.425 0.326
H -121.2 9.5 -111.6 0.106 0.075 0.146
H -236.6 75.4 120.7 1.888 -0.249 -0.489
H -87.4 168.0 296.7 0.677 -0.862 -1.151
H 53.9 166.0 179.8 0.213 0.166 -0.016
H -112.7 -83.6 257.3 0.504 0.046 -0.277
H 128.3 -136.6 212.7 -0.035 0.147 -0.262
H 125.6 -34.7 67.7 -0.245 0.010 -0.023
H 185.5 -322.3 82.4 -0.003 -0.005 -0.182
H 81.2 -370.5 -51.0 -0.034 0.688 0.058
H 185.7 -224.4 -63.1 -0.443 0.060 -0.147

C[S@@](=O)[C@@H]1CC[C@H](O)C1=O:

Energy above the relaxed shape: 62 zJ

20
positions, forces
C -73.3 267.7 -78.7 1.750 1.809 1.436
S 71.5 162.2 -61.1 -1.438 -0.823 -1.795
O 173.8 235.6 13.0 0.719 0.703 1.067
C -9.1 43.9 56.1 0.798 -0.599 -1.394
C 104.8 -42.8 110.3 -2.292 -1.042 5.402
C 108.0 -167.6 27.4 0.796 1.971 -4.916
C -37.4 -192.5 -6.0 -1.030 0.277 1.633
O -60.5 -272.0 -115.4 -1.268 -0.578 -1.837
C -99.6 -53.1 -19.6 0.394 0.687 -1.706
O -191.8 -24.0 -95.4 1.614 -0.990 1.807
H -47.1 350.3 -146.0 -0.133 -0.673 -0.036
H -153.6 207.4 -114.3 -1.127 -0.466 -0.316
H -89.4 312.9 21.3 -0.336 -0.626 -0.808
H -63.0 103.1 126.0 -0.484 0.776 1.224
H 197.5 9.4 119.0 0.952 0.637 -0.189
H 75.7 -71.2 220.1 0.845 0.744 -2.833
H 159.8 -143.0 -70.6 -0.837 -0.363 1.374
H 161.8 -250.7 64.7 0.360 -1.234 1.225
H -78.8 -236.6 86.6 -0.543 0.059 -0.206
H -142.5 -241.6 -160.5 1.259 -0.273 0.869

CC(=O)NC(=O)CCC(=O)[SiH3]:

Energy above the relaxed shape: 64 zJ

22
positions, forces
C 194.9 262.3 -126.2 -4.038 -0.841 -1.287
C 231.9 125.8 -168.1 3.954 -0.666 -2.856
O 313.2 106.1 -260.6 -2.434 0.323 2.304
N 183.7 15.9 -100.8 -1.536 2.287 1.450
C 93.8 17.3 8.3 2.598 -5.089 -2.634
O 47.1 113.0 58.7 -1.296 2.871 1.248
C 70.6 -126.0 57.3 -1.003 0.213 1.128
C -62.5 -133.3 129.9 -0.502 0.661 0.946
C -179.0 -108.4 33.8 -1.122 -0.449 3.248
O -166.3 -99.5 -84.9 0.791 0.194 -2.009
Si -359.3 -95.4 107.3 0.494 1.397 -3.378
H 243.9 330.5 -189.3 1.019 1.251 -1.203
H 214.4 281.6 -25.1 0.466 0.240 2.247
H 83.4 272.0 -139.4 1.678 0.129 0.328
H 219.8 -69.0 -137.1 0.082 -1.279 -0.164
H 150.8 -151.5 126.6 0.177 0.019 -0.172
H 67.2 -200.0 -22.2 0.524 0.336 -0.474
H -79.9 -231.5 178.7 0.216 0.639 -0.531
H -69.0 -58.1 213.1 0.075 -0.902 -1.250
H -359.4 -105.7 246.8 -0.092 -0.327 2.600
H -410.4 38.6 63.0 0.200 -0.648 0.367
H -437.0 -199.5 40.3 -0.254 -0.359 0.090